## Computed bonds broken and formed (gas phase, 298.15 K, bond dissociation enthalpies in kcal/mol, from a machine-learned potential, ±0.5 kcal/mol)

C=CC(C)SC#N + O -> C=CO + CCSC#N
Broken: C-C in C=CC(C)SC#N 96.3, O-H in O 118.6
Formed: C-O in C=CO 109.7, C-H in CCSC#N 96.0
ΔH = 214.9 - 205.7 = 9.2 kcal/mol